Geometry and vibrations of Cc1ccc(COCO)cc1, C9H12O2 (computed, isolated molecules, Å, at the energy minimum):

23
Cc1ccc(COCO)cc1
C -2.434 1.481 1.001
H -3.069 1.340 1.874
H 1.663 -3.833 -0.181
H -3.330 3.089 0.435
C 1.263 -1.343 0.745
C 1.834 -3.102 -0.969
O -1.262 2.067 1.489
C 0.303 0.786 0.124
H -2.229 0.524 0.520
C 0.312 0.374 -1.204
O -3.066 2.264 0.022
H -0.577 2.672 -0.372
H 0.795 -1.185 -2.595
H 2.909 -3.047 -1.142
H 0.763 0.211 2.138
C -0.223 2.141 0.513
H 0.557 2.736 0.985
H 1.628 -2.013 1.514
H 1.370 -3.470 -1.883
C 0.801 -0.880 -1.557
C 1.285 -1.756 -0.589
C 0.783 -0.090 1.098
H -0.077 1.036 -1.968

Vibrational wavenumbers, cm⁻¹: 18, 23, 43, 89, 177, 182, 298, 316, 369, 377, 413, 418, 476, 582, 590, 650, 715, 767, 820, 854, 856, 944, 966, 987, 994, 1020, 1042, 1055, 1065, 1086, 1130, 1143, 1200, 1234, 1247, 1271, 1311, 1331, 1349, 1394, 1397, 1418, 1442, 1452, 1497, 1502, 1507, 1530, 1556, 1626, 1666, 3039, 3050, 3055, 3106, 3108, 3112, 3128, 3167, 3169, 3184, 3188, 3833
Zero-point energy: 5.302 eV
Entropy at 298.15 K (vibrations below 60 cm^-1 counted as 60): 435.9 J/(mol K)
Rotational constants (GHz): 2.647, 0.558, 0.526